Computed bonds broken and formed (isolated molecules, 298.15 K, bond dissociation enthalpies in kJ/mol, ±2 kJ/mol):

C[Si](C)(C)N1CC1c1ccc(N)cc1 + hydrogen ([H][H]) -> C[Si](C)(C)N1CC1 + aniline (Nc1ccccc1)
Broken: C-C in C[Si](C)(C)N1CC1c1ccc(N)cc1 455.9, H-H in hydrogen ([H][H]) 435.4
Formed: C-H in C[Si](C)(C)N1CC1 426.7, C-H in aniline (Nc1ccccc1) 475.5
ΔH = 891.3 - 902.2 = -10.9 kJ/mol

C=CCCc1cccc(OC(C)=O)c1 + water (O) -> CC(=O)Oc1cccc(O)c1 + 1-butene (C=CCC)
Broken: C-C in C=CCCc1cccc(OC(C)=O)c1 434.3, O-H in water (O) 496.4
Formed: C-O in CC(=O)Oc1cccc(O)c1 466.6, C-H in 1-butene (C=CCC) 425.1
ΔH = 930.7 - 891.7 = 39.0 kJ/mol

O=C(O)CC(O)C=CO + hydrogen peroxide (OO) -> O=C(O)CC(O)C=C(O)O + water (O)
Broken: C-H in O=C(O)CC(O)C=CO 463.2, O-O in hydrogen peroxide (OO) 209.5
Formed: C-O in O=C(O)CC(O)C=C(O)O 473.6, H-O in water (O) 496.4
ΔH = 672.7 - 970.0 = -297.3 kJ/mol

OB(O)c1cccc(CCl)c1 + hydrogen bromide (Br) -> OB(O)c1cccc(Br)c1 + chloromethane (CCl)
Broken: C-C in OB(O)c1cccc(CCl)c1 420.5, Br-H in hydrogen bromide (Br) 364.7
Formed: C-Br in OB(O)c1cccc(Br)c1 342.9, C-H in chloromethane (CCl) 414.8
ΔH = 785.2 - 757.7 = 27.5 kJ/mol